# Calculated reaction enthalpies from bond strengths (gas phase, 298.15 K, bond dissociation enthalpies in kJ/mol, from a machine-learned potential, ±2 kJ/mol)

NCc1ccc2ccccc2c1 + OO → Oc1ccc2ccccc2c1 + NCO; broken C-C in NCc1ccc2ccccc2c1 400, O-O in OO 210; formed C-O in Oc1ccc2ccccc2c1 465, C-O in NCO 387; ΔH 610 - 852 = -242 kJ/mol